## Calculated proton affinities (gas phase, 298.15 K, ±2 kJ/mol)

### Fc1ccc(S)[nH]1

ion formed: atom | proton affinity (kJ/mol)
- Fc1ccc([SH2+])[nH]1: S | 763.0

### N#Cc1ccc(-c2ccccc2)[nH]1

- [NH+]#Cc1ccc(-c2ccccc2)[nH]1: N | 844.8

### N#Cc1ccc(C(=O)O)[nH]1

- N#Cc1ccc(C(O)=[OH+])[nH]1: O | 795.3